## Calculated proton affinities (isolated molecules, 298.15 K, ±0.6 kcal/mol)

### CC(C)(C)C1CCCC(S(C)(=O)=O)N1

ion formed: atom, proton affinity (kcal/mol)
CC(C)(C)C1CCCC(S(C)(=O)=O)[NH2+]1: N, 224.8

### COC(=O)c1ccc(-c2ccccc2)nn1

COC(=O)c1ccc(-c2ccccc2)n[nH+]1: N, 226.9
COC(=O)c1ccc(-c2ccccc2)[nH+]n1: N, 225.4
COC(=[OH+])c1ccc(-c2ccccc2)nn1: O, 210.6